# Computed heats of reaction (isolated molecules, 298.15 K, ±0.6 kcal/mol)

reaction	ΔH (kcal/mol)
CC(=O)ON=CC(=O)O + N (ammonia) ⇌ CC(=O)ON=CC(N)=O + O (water)	-5.2
CC(=O)ON=CC1OC1Cl + Cl (hydrogen chloride) ⇌ CC(=O)ON=CC1CO1 + ClCl (chlorine)	29.3
CC(=O)ONCCF ⇌ CC(=O)ON=CCF + [H][H] (hydrogen)	21.0
CC(=O)ON=CC(N)Cl + Cl (hydrogen chloride) ⇌ CC(=O)ON=CCN + ClCl (chlorine)	32.5
CC(=O)ONCCO ⇌ CC(=O)ON=CCO + [H][H] (hydrogen)	22.1
CC (ethane) + O=CON=CF ⇌ CC(=O)ON=CF + C (methane)	-9.3
CC (ethane) + CP(C)C=NOC=O ⇌ CC(=O)ON=CP(C)C + C (methane)	-8.5
CC (ethane) + O=CON=CS ⇌ CC(=O)ON=CS + C (methane)	-8.7
CC=NOC=O + CCCl (chloroethane) ⇌ CC=NOC(=O)CCl + C (methane)	-2.3
CC=NOC(=O)C(O)Cl + Cl (hydrogen chloride) ⇌ CC=NOC(=O)CO + ClCl (chlorine)	29.2
CCC(=O)ONCF ⇌ CCC(=O)ON=CF + [H][H] (hydrogen)	24.2
CC (ethane) + CCC=NOC=O ⇌ CCC=NOC(C)=O + C (methane)	-8.3